# Torsional profiles of CCC1=CCC1 (calculated, isolated molecules, the rest relaxed at each angle, atoms numbered as in the SMILES, hydrogens last, machine-learned potential, ±0.1 kcal/mol)

C1-C2-C3-C4 angle (degrees): energy (kcal/mol)
- 0: 0.0
- 30: 0.9
- 60: 2.0
- 90: 1.1
- 120: 0.4
- 150: 1.1
- 180: 2.2
- 210: 1.1
- 240: 0.4
- 270: 1.1
- 300: 2.0
- 330: 0.9